# Calculated bonds broken and formed (isolated molecules, 298.15 K, bond dissociation enthalpies in kcal/mol, machine-learned potential, ±0.6 kcal/mol)

COc1ccc(C(CC(C)=O)(OC)OC)cc1 + hydrogen fluoride (F) → CC(=O)F + COc1ccc(C(C)(OC)OC)cc1: ΔH -3.8 kcal/mol
  broken: C-C in COc1ccc(C(CC(C)=O)(OC)OC)cc1 84.4, F-H in hydrogen fluoride (F) 136.3
  formed: C-F in CC(=O)F 121.7, C-H in COc1ccc(C(C)(OC)OC)cc1 102.8

CC(C)(Cc1ccccc1)C(F)(F)F + water (O) → CC(C)(O)Cc1ccccc1 + fluoroform (FC(F)F): ΔH 13.3 kcal/mol
  broken: C-C in CC(C)(Cc1ccccc1)C(F)(F)F 98.3, O-H in water (O) 118.6
  formed: C-O in CC(C)(O)Cc1ccccc1 97.0, C-H in fluoroform (FC(F)F) 106.6

CC(=O)OCOCF + hydrogen sulfide (S) → FCOCS + acetic acid (CC(=O)O): ΔH -1.7 kcal/mol
  broken: C-O in CC(=O)OCOCF 90.5, S-H in hydrogen sulfide (S) 90.9
  formed: C-S in FCOCS 73.8, O-H in acetic acid (CC(=O)O) 109.3